Distorted molecules, calculated positions (Å), relaxed positions (Å), forces (eV/Å, ±0.009) and work on the way back, half of force times distance (eV). Atoms in the order of the SMILES, hydrogens last

O=P(O)(O)CCO

14
positions, relaxed positions, forces, work
O -1.871 -0.625 1.029 -1.859 -0.598 0.890 2.460 1.814 -6.251 0.474
P -1.215 -0.033 -0.432 -1.220 -0.072 -0.313 -0.966 -7.050 9.450 0.702
O -2.028 -0.498 -1.677 -1.936 -0.493 -1.665 0.677 0.751 -1.041 0.027
O -1.235 1.436 -0.359 -1.162 1.495 -0.492 0.331 5.504 -0.813 0.229
C 0.595 -0.599 -0.399 0.492 -0.602 -0.488 -2.613 -0.338 -4.602 0.340
C 1.322 -0.121 0.836 1.303 -0.196 0.728 1.330 -1.904 -4.335 0.293
O 1.257 1.238 0.815 1.246 1.232 0.833 -0.121 2.278 1.704 0.009
H -2.644 -1.174 -1.421 -2.681 -1.067 -1.471 -0.496 -0.474 0.333 -0.025
H -0.534 1.916 0.144 -0.434 1.844 0.046 -0.541 -1.005 -0.508 0.034
H 0.455 -1.729 -0.627 0.495 -1.688 -0.577 0.757 1.746 1.031 0.077
H 0.977 -0.169 -1.405 0.917 -0.180 -1.399 0.040 -0.552 1.617 0.007
H 2.313 -0.493 0.610 2.339 -0.516 0.615 0.755 0.224 0.571 0.009
H 0.901 -0.766 1.498 0.877 -0.655 1.621 -1.352 -0.547 3.506 0.201
H 1.607 1.628 1.639 1.623 1.494 1.674 -0.261 -0.447 -0.664 0.016

Sum of the work: 2.392 eV. Energy above the relaxed shape: 2.731 eV

C=C/C=C\C#CC

15
positions, relaxed positions, forces, work
C 3.020 0.348 0.040 3.120 0.409 -0.064 13.365 0.330 -2.732 0.820
C 1.844 0.320 -0.218 1.800 0.190 -0.137 -13.081 -2.212 2.219 0.521
C 1.023 -0.701 -1.305 1.169 -0.454 -1.270 8.379 5.103 3.977 1.311
C -0.184 -0.612 -1.559 -0.154 -0.692 -1.375 -7.706 0.364 4.597 0.293
C -1.087 -0.364 -0.382 -1.112 -0.344 -0.382 -7.373 2.011 6.439 0.112
C -2.131 -0.178 0.611 -1.952 -0.062 0.442 12.307 -3.492 -12.930 1.992
C -2.813 0.324 1.642 -2.962 0.280 1.437 -12.588 2.329 -17.129 2.642
H 3.558 0.796 0.894 3.565 0.891 0.794 -0.596 -0.177 -0.747 0.027
H 3.815 0.127 -1.017 3.779 0.108 -0.867 -1.843 0.023 3.317 0.282
H 1.333 0.739 0.862 1.153 0.498 0.675 -0.060 -1.285 -3.309 0.470
H 1.716 -0.744 -2.035 1.813 -0.760 -2.086 2.178 -1.303 -2.593 0.182
H -0.662 -1.058 -2.314 -0.532 -1.180 -2.264 -1.415 -1.380 -3.184 -0.087
H -3.001 1.251 1.388 -3.179 1.348 1.413 -1.075 4.981 0.162 0.339
H -2.526 0.021 2.335 -2.620 0.026 2.439 7.166 -7.250 19.970 0.684
H -3.933 -0.324 1.276 -3.887 -0.258 1.244 2.343 1.957 1.942 0.087

Sum of the work: 9.675 eV. Energy above the relaxed shape: 10.299 eV

CP(C)CO/C=C/c1ccc(C(F)(F)F)cc1

31
positions, relaxed positions, forces, work
C 3.225 3.217 -2.123 3.225 3.217 -2.123 -0.120 -0.064 0.136 0.000
P 3.960 1.583 -1.734 3.960 1.583 -1.734 0.392 -0.281 -1.126 0.000
C 3.675 0.721 -3.328 3.675 0.721 -3.328 0.764 0.372 -0.777 0.000
C 2.596 0.704 -1.040 2.581 0.858 -0.751 -0.593 4.071 6.772 1.296
O 1.332 0.971 -1.426 1.332 0.971 -1.426 -1.606 -0.362 -2.348 0.000
C 0.256 0.448 -0.800 0.256 0.448 -0.800 0.058 -0.187 0.090 0.000
C 0.219 -0.152 0.398 0.219 -0.152 0.398 0.147 -0.011 -0.025 0.000
C -1.012 -0.689 0.986 -1.012 -0.689 0.986 -0.046 0.026 0.003 0.000
C -2.129 -1.043 0.221 -2.129 -1.043 0.221 0.049 0.022 -0.027 0.000
C -3.284 -1.521 0.821 -3.284 -1.521 0.821 -0.008 -0.006 0.040 0.000
C -3.338 -1.669 2.203 -3.338 -1.669 2.203 0.028 -0.003 -0.006 0.000
C -4.559 -2.236 2.858 -4.559 -2.236 2.858 -0.015 0.000 0.025 0.000
F -5.651 -2.089 2.101 -5.651 -2.089 2.101 0.006 0.001 0.006 0.000
F -4.808 -1.653 4.037 -4.808 -1.653 4.037 0.007 -0.014 -0.025 0.000
F -4.430 -3.551 3.100 -4.430 -3.551 3.100 0.002 0.018 -0.004 0.000
C -2.230 -1.347 2.979 -2.230 -1.347 2.979 -0.010 0.000 0.013 0.000
C -1.081 -0.863 2.372 -1.081 -0.863 2.372 0.007 0.000 0.011 0.000
H 2.221 3.124 -2.532 2.221 3.124 -2.532 0.009 0.012 -0.017 0.000
H 3.865 3.723 -2.845 3.865 3.723 -2.845 0.029 -0.052 -0.003 0.000
H 3.193 3.826 -1.221 3.193 3.826 -1.221 -0.016 -0.016 0.008 0.000
H 4.340 1.146 -4.079 4.340 1.146 -4.079 -0.067 -0.135 -0.236 0.000
H 2.644 0.816 -3.664 2.644 0.816 -3.664 -0.017 0.041 0.003 0.000
H 3.924 -0.335 -3.220 3.924 -0.335 -3.220 0.009 0.035 0.047 0.000
H 2.803 -0.196 -0.559 2.803 -0.196 -0.559 0.172 -2.160 -0.092 0.000
H 2.530 1.374 0.213 2.530 1.374 0.213 0.746 -1.404 -2.437 0.000
H -0.631 0.585 -1.403 -0.631 0.585 -1.403 0.037 0.109 0.049 0.000
H 1.113 -0.229 1.000 1.113 -0.229 1.000 0.056 -0.011 -0.036 0.000
H -2.092 -0.964 -0.856 -2.092 -0.964 -0.856 -0.005 -0.002 -0.004 0.000
H -4.138 -1.787 0.217 -4.138 -1.787 0.217 -0.016 -0.004 -0.015 0.000
H -2.270 -1.466 4.053 -2.270 -1.466 4.053 0.002 0.003 -0.024 0.000
H -0.225 -0.604 2.981 -0.225 -0.604 2.981 0.002 0.003 0.001 0.000

Sum of the work: 1.296 eV. Energy above the relaxed shape: 1.703 eV